## Reaction enthalpies from bond strengths (calculated, gas phase, 298.15 K, bond dissociation enthalpies in kJ/mol, ±2 kJ/mol)

NC(=O)c1cnc(O)nc1 + hydrogen peroxide (OO) -> Oc1cnc(O)nc1 + NC(=O)O
Broken: C-C in NC(=O)c1cnc(O)nc1 431, O-O in hydrogen peroxide (OO) 210
Formed: C-O in Oc1cnc(O)nc1 464, C-O in NC(=O)O 457
ΔH = 641 - 921 = -280 kJ/mol